Conformers (computed, isolated molecules, atoms numbered as in the SMILES, hydrogens last, from a machine-learned potential, ±0.1 kcal/mol)

CP(C)c1c(O)c(S)c(O)n1[P@](C)CS[C@H]1C[C@@H]1O[Si](C)(C)C

conformer	shape	ΔE (kcal/mol)
1	C1-P2-C4-C5 -129°; C4-C5-O6-H30 -1°; C5-C7-S8-H31 87°; C7-C9-O10-H32 0°; C9-N11-P12-C13 50°	0.00
2	C1-P2-C4-C5 -121°; C4-C5-O6-H30 2°; C5-C7-S8-H31 -89°; C7-C9-O10-H32 -2°; C9-N11-P12-C13 30°	1.51
3	C1-P2-C4-C5 -130°; C4-C5-O6-H30 177°; C5-C7-S8-H31 -89°; C7-C9-O10-H32 2°; C9-N11-P12-C13 47°	2.00
4	C1-P2-C4-C5 -46°; C4-C5-O6-H30 -179°; C5-C7-S8-H31 93°; C7-C9-O10-H32 -180°; C9-N11-P12-C13 -128°	2.14
5	C1-P2-C4-C5 -52°; C4-C5-O6-H30 -179°; C5-C7-S8-H31 94°; C7-C9-O10-H32 -172°; C9-N11-P12-C13 -159°	3.08

CP(C)c1c(O)c(S)c(O)n1[P@](C)CS[C@@H]1C[C@H]1O[Si](C)(C)C

conformer	shape	ΔE (kcal/mol)
1	C1-P2-C4-C5 127°; C4-C5-O6-H30 0°; C5-C7-S8-H31 85°; C7-C9-O10-H32 0°; C9-N11-P12-C13 52°	0.00
2	C1-P2-C4-C5 -124°; C4-C5-O6-H30 -1°; C5-C7-S8-H31 176°; C7-C9-O10-H32 -121°; C9-N11-P12-C13 30°	0.98
3	C1-P2-C4-C5 -65°; C4-C5-O6-H30 177°; C5-C7-S8-H31 -91°; C7-C9-O10-H32 1°; C9-N11-P12-C13 4°	1.44
4	C1-P2-C4-C5 -53°; C4-C5-O6-H30 177°; C5-C7-S8-H31 -90°; C7-C9-O10-H32 2°; C9-N11-P12-C13 -130°	1.93
5	C1-P2-C4-C5 -45°; C4-C5-O6-H30 -178°; C5-C7-S8-H31 91°; C7-C9-O10-H32 -3°; C9-N11-P12-C13 55°	3.02